Effects of one substituent (calculated, gas phase, 298.15 K, machine-learned potential, ±0.6 kcal/mol)

**Bond dissociation enthalpy**

| substituent | molecule | product | bond dissociation enthalpy (kcal/mol) |
| --- | --- | --- | --- |
| mercapto | COC(=O)C1CCN(S)CC1 | COC(=O)C1C[CH]N(S)CC1 + [H] | 93.6 |
| ethyl | CCN1CCC(C(=O)OC)CC1 | CCN1[CH]CC(C(=O)OC)CC1 + [H] | 91.9 |
| isopropyl | COC(=O)C1CCN(C(C)C)CC1 | COC(=O)C1C[CH]N(C(C)C)CC1 + [H] | 91.1 |
| acetoxy | COC(=O)C1CCN(OC(C)=O)CC1 | COC(=O)C1C[CH]N(OC(C)=O)CC1 + [H] | 95.2 |
| carbamoyl | COC(=O)C1CCN(C(N)=O)CC1 | COC(=O)C1C[CH]N(C(N)=O)CC1 + [H] | 92.2 |
| methylsulfonyl | COC(=O)C1CCN(S(C)(=O)=O)CC1 | COC(=O)C1C[CH]N(S(C)(=O)=O)CC1 + [H] | 94.6 |
| vinyl | C=CN1CCC(C(=O)OC)CC1 | C=CN1[CH]CC(C(=O)OC)CC1 + [H] | 91.3 |
| cyano | COC(=O)C1CCN(C#N)CC1 | COC(=O)C1C[CH]N(C#N)CC1 + [H] | 94.8 |

| substituent | molecule | product | bond dissociation enthalpy (kcal/mol) |
| --- | --- | --- | --- |
| 4-cyanophenyl | C=C(c1ccc(C#N)cc1)C1CO1 | C=C([C]1CO1)c1ccc(C#N)cc1 + [H] | 94.1 |
| methylthio | C=C(SC)C1CO1 | C=C(SC)[C]1CO1 + [H] | 95.1 |
| 4-(trifluoromethyl)phenyl | C=C(c1ccc(C(F)(F)F)cc1)C1CO1 | C=C([C]1CO1)c1ccc(C(F)(F)F)cc1 + [H] | 94.2 |
| methoxy | C=C(OC)C1CO1 | C=C(OC)[C]1CO1 + [H] | 99.5 |
| ethynyl | C#CC(=C)C1CO1 | C#CC(=C)[C]1CO1 + [H] | 95.0 |
| nitro | C=C(C1CO1)[N+](=O)[O-] | C=C([C]1CO1)[N+](=O)[O-] + [H] | 94.7 |
| dimethylamino | C=C(C1CO1)N(C)C | C=C([C]1CO1)N(C)C + [H] | 98.5 |
| methoxycarbonyl | C=C(C(=O)OC)C1CO1 | C=C([C]1CO1)C(=O)OC + [H] | 93.5 |

**Proton affinity**

| substituent | molecule | product | proton affinity (kcal/mol) |
| --- | --- | --- | --- |
| vinyl | C=CCOC(=O)c1cccc(S)c1 | C=CCOC(=[OH+])c1cccc(S)c1 | 204.6 |
| acetyl | CC(=O)COC(=O)c1cccc(S)c1 | CC(=O)COC(=[OH+])c1cccc(S)c1 | 207.6 |
| amino | NCOC(=O)c1cccc(S)c1 | NCOC(=[OH+])c1cccc(S)c1 | 209.8 |
| cyano | N#CCOC(=O)c1cccc(S)c1 | N#CCOC(=[OH+])c1cccc(S)c1 | 192.1 |
| ethynyl | C#CCOC(=O)c1cccc(S)c1 | C#CCOC(=[OH+])c1cccc(S)c1 | 201.6 |
| bromo | O=C(OCBr)c1cccc(S)c1 | [OH+]=C(OCBr)c1cccc(S)c1 | 196.3 |
| acetamido | CC(=O)NCOC(=O)c1cccc(S)c1 | CC(=O)NCOC(=[OH+])c1cccc(S)c1 | 204.7 |
| carboxy | O=C(O)COC(=O)c1cccc(S)c1 | O=C(O)COC(=[OH+])c1cccc(S)c1 | 204.2 |